## Conformers of CN[C@H]1CNC[C@H](/C=N/O)[C@@H]1O, calculated (gas phase, atoms numbered as in the SMILES, hydrogens last, ±0.1 kcal/mol)

conformer	shape	energy above the lowest (kcal/mol)
1	C1-N2-C3-C4 72°; C6-C7-C8-N9 113°; C8-N9-O10-H25 -178°; C7-C11-O12-H27 -165°; N2 on C3 equatorial; C8 on C7 axial; O12 on C11 equatorial; hydrogen bond O12-H···N2 2.24 Å	0.00
2	C1-N2-C3-C4 73°; C6-C7-C8-N9 26°; C8-N9-O10-H25 179°; C7-C11-O12-H27 -161°; N2 on C3 equatorial; C8 on C7 axial; O12 on C11 equatorial; hydrogen bond O12-H···N2 2.20 Å	0.40
3	C1-N2-C3-C4 -74°; C6-C7-C8-N9 170°; C8-N9-O10-H25 178°; C7-C11-O12-H27 -32°; N2 on C3 equatorial; C8 on C7 axial; O12 on C11 equatorial; hydrogen bond O12-H···N9 2.06 Å	1.12
4	C1-N2-C3-C4 158°; C6-C7-C8-N9 166°; C8-N9-O10-H25 177°; C7-C11-O12-H27 -33°; N2 on C3 equatorial; C8 on C7 axial; O12 on C11 equatorial; hydrogen bond O12-H···N9 2.07 Å	1.72
5	C1-N2-C3-C4 158°; C6-C7-C8-N9 112°; C8-N9-O10-H25 -179°; C7-C11-O12-H27 -69°; hydrogen bond O12-H···N5 2.10 Å	3.54